Vibrations (computed, isolated molecules, harmonic)

N#CCBN, C2H5BN2

Frequencies (harmonic, cm-1): 138, 146, 355, 388, 522, 595, 649, 795, 823, 899, 951, 991, 1163, 1195, 1264, 1397, 1447, 1657, 2288, 2643, 3057, 3100, 3575, 3695
Zero-point energy: 48.2 kcal/mol
Entropy at 298.15 K (vibrations below 60 cm^-1 counted as 60): 310.3 J/(mol K)
Rotational constants (GHz): 10.023, 3.819, 2.813

N#CCCBC(F)F, C4H6BF2N

Frequencies (harmonic, cm-1): 37, 54, 97, 170, 188, 269, 344, 374, 464, 512, 566, 617, 763, 858, 872, 933, 982, 1055, 1075, 1107, 1178, 1219, 1237, 1352, 1362, 1365, 1413, 1425, 1487, 2295, 2662, 3000, 3033, 3062, 3081, 3134
Zero-point energy: 62.4 kcal/mol
Entropy at 298.15 K (vibrations below 60 cm^-1 counted as 60): 390.5 J/(mol K)
Rotational constants (GHz): 3.151, 1.294, 1.137

N#Cc1ccc(BCC(F)(F)F)cc1, C9H7BF3N

Frequencies (harmonic, cm-1): 20, 39, 67, 79, 142, 145, 168, 235, 271, 334, 395, 413, 418, 455, 514, 548, 554, 563, 611, 646, 652, 725, 737, 835, 842, 860, 865, 940, 983, 991, 1002, 1040, 1083, 1095, 1133, 1158, 1202, 1222, 1255, 1294, 1296, 1320, 1339, 1372, 1426, 1442, 1541, 1590, 1652, 2282, 2639, 3044, 3090, 3182, 3189, 3210, 3212
Zero-point energy: 90.6 kcal/mol
Entropy at 298.15 K (vibrations below 60 cm^-1 counted as 60): 472.4 J/(mol K)
Rotational constants (GHz): 2.612, 0.224, 0.214

N#Cc1ccc(BCC2CC2)cc1, C11H12BN

Frequencies (harmonic, cm-1): 22, 37, 60, 85, 128, 175, 208, 256, 297, 352, 401, 407, 423, 463, 550, 555, 649, 658, 726, 763, 783, 812, 826, 833, 864, 871, 874, 941, 965, 989, 1001, 1007, 1040, 1052, 1073, 1076, 1129, 1137, 1146, 1200, 1202, 1209, 1219, 1230, 1242, 1299, 1321, 1338, 1401, 1423, 1471, 1478, 1514, 1539, 1590, 1650, 2280, 2585, 3030, 3078, 3140, 3146, 3162, 3186, 3188, 3208, 3210, 3226, 3240
Zero-point energy: 126.7 kcal/mol
Entropy at 298.15 K (vibrations below 60 cm^-1 counted as 60): 461.2 J/(mol K)
Rotational constants (GHz): 2.223, 0.335, 0.314

N#Cc1ccc(BCCO)cc1, C9H10BNO

Frequencies (harmonic, cm-1): 21, 36, 74, 108, 148, 176, 226, 262, 301, 342, 400, 414, 419, 494, 550, 554, 644, 653, 718, 737, 826, 840, 864, 908, 917, 957, 989, 1001, 1040, 1057, 1084, 1119, 1133, 1145, 1200, 1216, 1233, 1274, 1292, 1308, 1333, 1379, 1425, 1436, 1448, 1533, 1540, 1591, 1651, 2281, 2586, 3004, 3016, 3052, 3085, 3187, 3192, 3209, 3211, 3854
Zero-point energy: 108.2 kcal/mol
Entropy at 298.15 K (vibrations below 60 cm^-1 counted as 60): 449.1 J/(mol K)
Rotational constants (GHz): 3.153, 0.359, 0.345

N#Cc1ccc(BCN)cc1, C8H9BN2

Frequencies (harmonic, cm-1): 49, 80, 112, 135, 178, 231, 250, 297, 372, 403, 416, 535, 552, 559, 596, 648, 704, 735, 797, 844, 871, 879, 894, 952, 994, 1027, 1043, 1078, 1112, 1136, 1154, 1202, 1220, 1284, 1303, 1307, 1339, 1392, 1426, 1455, 1538, 1586, 1650, 1668, 2280, 2589, 2961, 2991, 3186, 3200, 3209, 3213, 3505, 3586
Zero-point energy: 98.2 kcal/mol
Entropy at 298.15 K (vibrations below 60 cm^-1 counted as 60): 421.3 J/(mol K)
Rotational constants (GHz): 3.336, 0.529, 0.461